# Reaction enthalpies from bond strengths, computed (gas phase, 298.15 K, bond dissociation enthalpies in kJ/mol, ±1.9 kJ/mol)

OC(S)c1cccs1 + hydrogen ([H][H]) -> 2-hydroxymethylthiophene (OCc1cccs1) + hydrogen sulfide (S); broken C-S in OC(S)c1cccs1 245.3, H-H in hydrogen ([H][H]) 435.4; formed C-H in 2-hydroxymethylthiophene (OCc1cccs1) 345.6, S-H in hydrogen sulfide (S) 380.5; ΔH 680.7 - 726.1 = -45.4 kJ/mol